**Deprotonation enthalpies, calculated (gas phase, 298.15 K, from a machine-learned potential, ±3 kJ/mol)**

CC(=O)Oc1cccc(S(=O)(=O)NCF)c1:

| ion formed | atom | deprotonation enthalpy (kJ/mol) |
| --- | --- | --- |
| CC(=O)Oc1cccc(S(=O)(=O)[N-]CF)c1 | N | 1398 |
| [CH2-]C(=O)Oc1cccc(S(=O)(=O)NCF)c1 | C | 1479 |

CC(=O)c1cccc(S(=O)(=O)NCBr)c1:

| ion formed | atom | deprotonation enthalpy (kJ/mol) |
| --- | --- | --- |
| [CH2-]C(=O)c1cccc(S(=O)(=O)NCBr)c1 | C | 1479 |

CC(=O)c1cccc(S(=O)(=O)NCC(F)(F)F)c1:

| ion formed | atom | deprotonation enthalpy (kJ/mol) |
| --- | --- | --- |
| CC(=O)c1cccc(S(=O)(=O)[N-]CC(F)(F)F)c1 | N | 1372 |
| [CH2-]C(=O)c1cccc(S(=O)(=O)NCC(F)(F)F)c1 | C | 1463 |